Computed geometry (gas phase, Å, at the energy minimum):

C=Cc1cc(NC(=O)c2ccns2)cc(C(C)(C)CC(=C)OC)c1, C19H22N2O2S:

46
C=Cc1cc(NC(=O)c2ccns2)cc(C(C)(C)CC(=C)OC)c1 C19H22N2O2S
C 3.11 -3.70 -0.96
C -1.59 2.67 1.04
C 0.21 2.99 -0.68
H -3.02 0.78 -0.66
H 0.56 -0.52 1.30
H -0.40 2.45 -1.39
O 1.38 -3.28 -2.50
H -0.58 0.14 3.20
C 1.68 4.32 1.24
C -2.97 0.93 2.17
H -3.74 1.03 1.42
C -1.87 -0.69 -1.69
H -0.50 -2.17 -2.48
C -0.14 -0.56 0.48
H -3.70 -0.10 -2.69
C 1.84 -3.05 -1.40
H -1.83 -2.05 -4.14
N 5.17 -5.06 -1.07
H -1.94 3.34 1.83
H -3.01 -0.09 2.56
O 0.39 3.83 1.56
H -3.19 1.62 2.99
C -2.68 -1.42 -3.95
H -0.82 1.86 3.51
H 1.18 3.33 -1.00
H 0.45 1.35 2.41
C -2.13 0.16 -0.62
H 2.35 3.51 0.96
N 1.30 -2.20 -0.48
H 3.49 -3.20 1.14
H -3.44 -1.37 -4.72
C -1.27 0.25 0.48
S 3.95 -4.65 -2.09
C -0.26 3.18 0.56
H 1.63 5.04 0.42
C -2.82 -0.72 -2.82
C 3.79 -3.71 0.23
C -0.73 -1.50 -1.67
H -2.31 2.72 0.22
C -0.57 1.14 2.74
H 5.67 -4.67 0.91
H 1.82 -2.07 0.37
C -1.57 1.23 1.60
H 2.05 4.81 2.14
C 4.96 -4.50 0.11
C 0.13 -1.43 -0.59

Rotational constants (GHz): 0.305, 0.110, 0.092

C=Cc1cc(NC)c(F)c(C#N)c1C, C11H11FN2:

25
C=Cc1cc(NC)c(F)c(C#N)c1C C11H11FN2
C -0.73 0.49 0.38
C 0.93 -1.09 -0.48
H -2.55 1.61 0.82
F 2.83 -0.21 -1.53
C -2.01 0.71 1.08
H -0.65 3.15 1.26
C 2.08 2.39 -1.15
H 1.10 -4.38 -0.88
H -3.49 0.10 2.45
C 1.67 0.02 -0.89
H 0.22 -3.64 0.44
C 1.25 1.32 -0.69
C -2.54 -0.12 1.99
C -0.29 -0.82 0.15
C -0.42 3.00 0.21
C 0.03 1.58 -0.03
H -1.32 3.23 -0.36
C 0.55 -3.50 -0.59
N 1.43 -2.35 -0.69
H 2.13 -2.40 -1.40
H 0.35 3.71 -0.08
N 2.74 3.26 -1.52
H -0.34 -3.41 -1.23
H -2.02 -1.01 2.32
H -0.92 -1.64 0.44

Rotational constants (GHz): 0.759, 0.677, 0.362

C=Cc1cc(N[C@@H]2C[C@@H](N(C)C)[C@@H](C=O)C[C@H]2C=O)no1, C15H21N3O3:

42
C=Cc1cc(N[C@@H]2C[C@@H](N(C)C)[C@@H](C=O)C[C@H]2C=O)no1 C15H21N3O3
H 3.38 -0.51 0.27
H -0.03 -1.59 -0.05
C -0.99 -0.55 -5.75
C -0.74 0.42 0.19
C -1.15 -0.01 -2.17
C -0.92 -0.39 -4.31
N 1.78 -0.27 1.57
H 2.90 -1.23 3.12
H -1.06 1.87 3.34
C -0.24 -0.10 3.03
H -0.80 3.43 1.01
H -1.38 -1.43 1.07
O 0.20 -0.76 -3.68
N 0.06 -0.51 -2.31
C -1.38 1.30 1.28
C 2.71 -0.23 2.68
H 3.67 0.16 2.33
C -1.83 0.10 -3.42
C -0.44 -0.97 0.75
H 0.20 0.88 -0.13
O -2.49 3.00 0.00
H 0.69 -1.92 2.33
H 2.55 -2.03 0.65
H -2.81 0.47 -3.61
H 0.93 -1.38 -6.04
C 0.51 -0.89 1.95
H 1.82 -0.85 -0.46
H -0.10 -1.15 -7.56
C -1.57 2.69 0.74
C 0.00 -1.05 -6.49
C -0.54 1.32 2.56
N -1.66 0.32 -0.94
H 0.40 1.83 2.37
H -1.92 -0.23 -6.21
O 0.37 0.77 5.19
C 2.40 -0.96 0.45
H -1.20 -0.63 3.15
H 2.37 0.44 3.47
H -2.37 0.89 1.48
H 0.71 -1.15 4.72
H -2.34 1.07 -0.98
C 0.34 -0.16 4.41

Rotational constants (GHz): 0.595, 0.162, 0.136

C=Cc1cc(N[C@@H]2CC[C@H]2S(N)(=O)=O)cc(F)c1Cl, C12H14ClFN2O2S:

33
C=Cc1cc(N[C@@H]2CC[C@H]2S(N)(=O)=O)cc(F)c1Cl C12H14ClFN2O2S
H -3.96 1.93 1.51
H 3.32 -1.88 0.38
N 0.47 -1.13 -3.73
C -1.81 1.59 1.41
H 2.23 -3.21 0.81
H 0.38 -0.34 -4.35
C 0.84 1.86 2.29
H 1.30 -3.18 -1.52
C -0.84 0.63 1.09
F 0.24 3.85 3.35
C -0.12 2.80 2.61
O -0.31 0.67 -2.20
Cl -2.56 3.92 2.63
C -1.44 2.68 2.19
C -3.53 0.79 -0.19
C 2.06 -2.43 -1.32
H 2.39 0.12 1.31
H -4.56 0.72 -0.49
H 1.85 1.99 2.66
H -0.01 -1.95 -4.07
H -1.16 -0.22 0.51
N 1.44 -0.22 1.25
H -2.79 0.32 -0.84
H 0.28 -1.73 0.46
C 1.43 -1.02 -1.24
O -1.01 -1.68 -1.80
C 0.47 0.75 1.52
H 2.13 -0.22 -1.45
C -3.19 1.44 0.92
S -0.02 -0.73 -2.21
C 1.24 -1.25 0.30
C 2.34 -2.32 0.20
H 2.89 -2.55 -2.00

Rotational constants (GHz): 0.565, 0.188, 0.155

C=Cc1cc(NN)c2sccc2c1NO, C10H11N3OS:

26
C=Cc1cc(NN)c2sccc2c1NO C10H11N3OS
C 0.03 0.71 -1.35
C -0.86 -0.57 0.50
H 0.23 -0.37 2.34
N 2.53 0.69 2.81
C -1.85 -1.49 1.05
H 2.46 -0.32 2.71
H -0.82 -2.17 2.78
C -1.71 -2.20 2.18
C 1.05 1.19 -0.53
H -2.76 -1.60 0.47
C 0.15 1.22 -2.69
H -2.50 -2.86 2.51
O -1.48 -1.58 -2.61
C 1.16 0.79 0.82
N -2.02 -0.63 -1.64
C -0.95 -0.16 -0.83
C 0.20 -0.08 1.30
H 1.53 2.56 -3.73
H -1.92 -2.40 -2.36
S 2.11 2.26 -1.38
H 1.89 0.99 3.53
H 3.00 1.57 1.08
H -2.34 0.12 -2.24
N 2.18 1.32 1.60
H -0.51 0.95 -3.50
C 1.21 2.05 -2.83

Rotational constants (GHz): 0.638, 0.530, 0.298

C=Cc1cc(NO)c(N)c(S(=O)(=O)CC)c1P(C)C, C12H19N2O3PS:

38
C=Cc1cc(NO)c(N)c(S(=O)(=O)CC)c1P(C)C C12H19N2O3PS
H 0.90 1.21 -2.83
H 1.45 -1.91 -2.30
C 3.25 -0.62 -0.49
N -3.65 -1.52 0.39
C 1.87 0.83 -2.52
H -4.19 -0.69 0.59
C 0.39 -1.74 -2.39
C -1.67 -0.39 1.12
H 0.84 2.68 0.83
O -0.16 0.62 3.45
S 0.54 0.83 2.20
C -2.31 -1.15 0.12
C -0.34 -0.00 0.90
H 0.35 -2.54 -4.34
H -1.26 -1.92 -3.70
C -0.21 -2.09 -3.54
C -1.62 -1.58 -0.99
H -2.11 -2.23 -1.69
C 0.35 -0.33 -0.30
O -4.27 -2.12 -0.74
H -4.52 -2.98 -0.42
O 1.92 0.42 2.15
N -2.45 -0.07 2.23
H 2.61 1.60 -2.74
C -0.29 -1.18 -1.21
H 2.11 -0.05 -3.12
H 2.22 3.10 2.88
H 1.08 4.43 2.64
H 4.18 -0.16 -0.84
H -0.65 2.78 1.81
C 1.16 3.37 2.87
H -1.91 0.23 3.03
H -3.11 -0.79 2.45
C 0.42 2.56 1.83
H 0.75 3.20 3.87
H 3.34 -0.85 0.57
H 3.08 -1.54 -1.05
P 1.91 0.61 -0.69

Rotational constants (GHz): 0.381, 0.295, 0.185